Computed bond dissociation enthalpy by substituent (gas phase, 298.15 K, ±2 kJ/mol):

| substituent | molecule | product | bond dissociation enthalpy (kJ/mol) |
| --- | --- | --- | --- |
| aminomethyl | NCN1CCCCC1=O | NCN1[CH]CCCC1=O + [H] | 378 |
| tert-butyl | CC(C)(C)N1CCCCC1=O | CC(C)(C)N1[CH]CCCC1=O + [H] | 378 |
| ethyl | CCN1CCCCC1=O | CCN1[CH]CCCC1=O + [H] | 378 |
| isopropyl | CC(C)N1CCCCC1=O | CC(C)N1[CH]CCCC1=O + [H] | 378 |
| methyl | CN1CCCCC1=O | CN1[CH]CCCC1=O + [H] | 380 |
| phenyl | O=C1CCCCN1c1ccccc1 | O=C1CCC[CH]N1c1ccccc1 + [H] | 380 |
| H | O=C1CCCCN1 | O=C1CCC[CH]N1 + [H] | 381 |
| benzyl | O=C1CCCCN1Cc1ccccc1 | O=C1CCC[CH]N1Cc1ccccc1 + [H] | 382 |
| dimethylamino | CN(C)N1CCCCC1=O | CN(C)N1[CH]CCCC1=O + [H] | 382 |
| cyclopropyl | O=C1CCCCN1C1CC1 | O=C1CCC[CH]N1C1CC1 + [H] | 382 |
| hydroxymethyl | O=C1CCCCN1CO | O=C1CCC[CH]N1CO + [H] | 382 |
| amino | NN1CCCCC1=O | NN1[CH]CCCC1=O + [H] | 383 |
| hydroxy | O=C1CCCCN1O | O=C1CCC[CH]N1O + [H] | 383 |
| mercapto | O=C1CCCCN1S | O=C1CCC[CH]N1S + [H] | 385 |
| methylthio | CSN1CCCCC1=O | CSN1[CH]CCCC1=O + [H] | 386 |
| methoxy | CON1CCCCC1=O | CON1[CH]CCCC1=O + [H] | 386 |
| bromo | O=C1CCCCN1Br | O=C1CCC[CH]N1Br + [H] | 388 |
| vinyl | C=CN1CCCCC1=O | C=CN1[CH]CCCC1=O + [H] | 389 |
| chloro | O=C1CCCCN1Cl | O=C1CCC[CH]N1Cl + [H] | 390 |
| ethynyl | C#CN1CCCCC1=O | C#CN1[CH]CCCC1=O + [H] | 390 |
| acetamido | CC(=O)NN1CCCCC1=O | CC(=O)NN1[CH]CCCC1=O + [H] | 391 |
| formyl | O=CN1CCCCC1=O | O=CN1[CH]CCCC1=O + [H] | 391 |
| acetoxy | CC(=O)ON1CCCCC1=O | CC(=O)ON1[CH]CCCC1=O + [H] | 392 |
| trifluoromethyl | O=C1CCCCN1C(F)(F)F | O=C1CCC[CH]N1C(F)(F)F + [H] | 392 |
| carbamoyl | NC(=O)N1CCCCC1=O | NC(=O)N1[CH]CCCC1=O + [H] | 393 |
| acetyl | CC(=O)N1CCCCC1=O | CC(=O)N1[CH]CCCC1=O + [H] | 393 |
| methylsulfonyl | CS(=O)(=O)N1CCCCC1=O | CS(=O)(=O)N1[CH]CCCC1=O + [H] | 394 |
| cyano | N#CN1CCCCC1=O | N#CN1[CH]CCCC1=O + [H] | 395 |
| methoxycarbonyl | COC(=O)N1CCCCC1=O | COC(=O)N1[CH]CCCC1=O + [H] | 395 |
| carboxy | O=C(O)N1CCCCC1=O | O=C(O)N1[CH]CCCC1=O + [H] | 395 |
| fluoro | O=C1CCCCN1F | O=C1CCC[CH]N1F + [H] | 396 |
| nitro | O=C1CCCCN1[N+](=O)[O-] | O=C1CCC[CH]N1[N+](=O)[O-] + [H] | 399 |

| substituent | molecule | product | bond dissociation enthalpy (kJ/mol) |
| --- | --- | --- | --- |
| tert-butyl | Cc1cccc(C(=O)NCC(C)(C)C)c1 | Cc1[c]c(C(=O)NCC(C)(C)C)ccc1 + [H] | 462 |
| chloro | Cc1cccc(C(=O)NCCl)c1 | Cc1[c]c(C(=O)NCCl)ccc1 + [H] | 462 |
| methoxy | COCNC(=O)c1cccc(C)c1 | COCNC(=O)c1[c]c(C)ccc1 + [H] | 462 |
| dimethylamino | Cc1cccc(C(=O)NCN(C)C)c1 | Cc1[c]c(C(=O)NCN(C)C)ccc1 + [H] | 463 |
| ethyl | CCCNC(=O)c1cccc(C)c1 | CCCNC(=O)c1[c]c(C)ccc1 + [H] | 463 |
| bromo | Cc1cccc(C(=O)NCBr)c1 | Cc1[c]c(C(=O)NCBr)ccc1 + [H] | 463 |
| methylthio | CSCNC(=O)c1cccc(C)c1 | CSCNC(=O)c1[c]c(C)ccc1 + [H] | 463 |
| methyl | CCNC(=O)c1cccc(C)c1 | CCNC(=O)c1[c]c(C)ccc1 + [H] | 463 |
| hydroxymethyl | Cc1cccc(C(=O)NCCO)c1 | Cc1[c]c(C(=O)NCCO)ccc1 + [H] | 463 |
| H | CNC(=O)c1cccc(C)c1 | CNC(=O)c1[c]c(C)ccc1 + [H] | 463 |
| isopropyl | Cc1cccc(C(=O)NCC(C)C)c1 | Cc1[c]c(C(=O)NCC(C)C)ccc1 + [H] | 463 |
| fluoro | Cc1cccc(C(=O)NCF)c1 | Cc1[c]c(C(=O)NCF)ccc1 + [H] | 463 |
| trifluoromethyl | Cc1cccc(C(=O)NCC(F)(F)F)c1 | Cc1[c]c(C(=O)NCC(F)(F)F)ccc1 + [H] | 463 |
| phenyl | Cc1cccc(C(=O)NCc2ccccc2)c1 | Cc1[c]c(C(=O)NCc2ccccc2)ccc1 + [H] | 463 |
| cyano | Cc1cccc(C(=O)NCC#N)c1 | Cc1[c]c(C(=O)NCC#N)ccc1 + [H] | 463 |
| benzyl | Cc1cccc(C(=O)NCCc2ccccc2)c1 | Cc1[c]c(C(=O)NCCc2ccccc2)ccc1 + [H] | 463 |
| vinyl | C=CCNC(=O)c1cccc(C)c1 | C=CCNC(=O)c1[c]c(C)ccc1 + [H] | 463 |
| carbamoyl | Cc1cccc(C(=O)NCC(N)=O)c1 | Cc1[c]c(C(=O)NCC(N)=O)ccc1 + [H] | 463 |
| amino | Cc1cccc(C(=O)NCN)c1 | Cc1[c]c(C(=O)NCN)ccc1 + [H] | 463 |
| ethynyl | C#CCNC(=O)c1cccc(C)c1 | C#CCNC(=O)c1[c]c(C)ccc1 + [H] | 464 |
| methylsulfonyl | Cc1cccc(C(=O)NCS(C)(=O)=O)c1 | Cc1[c]c(C(=O)NCS(C)(=O)=O)ccc1 + [H] | 464 |
| formyl | Cc1cccc(C(=O)NCC=O)c1 | Cc1[c]c(C(=O)NCC=O)ccc1 + [H] | 464 |
| mercapto | Cc1cccc(C(=O)NCS)c1 | Cc1[c]c(C(=O)NCS)ccc1 + [H] | 464 |
| carboxy | Cc1cccc(C(=O)NCC(=O)O)c1 | Cc1[c]c(C(=O)NCC(=O)O)ccc1 + [H] | 464 |
| aminomethyl | Cc1cccc(C(=O)NCCN)c1 | Cc1[c]c(C(=O)NCCN)ccc1 + [H] | 464 |
| methoxycarbonyl | COC(=O)CNC(=O)c1cccc(C)c1 | COC(=O)CNC(=O)c1[c]c(C)ccc1 + [H] | 464 |
| nitro | Cc1cccc(C(=O)NC[N+](=O)[O-])c1 | Cc1[c]c(C(=O)NC[N+](=O)[O-])ccc1 + [H] | 465 |
| acetyl | CC(=O)CNC(=O)c1cccc(C)c1 | CC(=O)CNC(=O)c1[c]c(C)ccc1 + [H] | 465 |
| hydroxy | Cc1cccc(C(=O)NCO)c1 | Cc1[c]c(C(=O)NCO)ccc1 + [H] | 465 |
| acetamido | CC(=O)NCNC(=O)c1cccc(C)c1 | CC(=O)NCNC(=O)c1[c]c(C)ccc1 + [H] | 465 |
| cyclopropyl | Cc1cccc(C(=O)NCC2CC2)c1 | Cc1[c]c(C(=O)NCC2CC2)ccc1 + [H] | 465 |
| acetoxy | CC(=O)OCNC(=O)c1cccc(C)c1 | CC(=O)OCNC(=O)c1[c]c(C)ccc1 + [H] | 480 |

| substituent | molecule | product | bond dissociation enthalpy (kJ/mol) |
| --- | --- | --- | --- |
| bromo | ON1CCOC(Br)C1 | ON1[CH]COC(Br)C1 + [H] | 392 |
| nitro | O=[N+]([O-])C1CN(O)CCO1 | O=[N+]([O-])C1CN(O)[CH]CO1 + [H] | 393 |
| tert-butyl | CC(C)(C)C1CN(O)CCO1 | CC(C)(C)C1CN(O)[CH]CO1 + [H] | 396 |
| methoxy | COC1CN(O)CCO1 | COC1CN(O)[CH]CO1 + [H] | 402 |
| trifluoromethyl | ON1CCOC(C(F)(F)F)C1 | ON1[CH]COC(C(F)(F)F)C1 + [H] | 402 |
| cyano | N#CC1CN(O)CCO1 | N#CC1CN(O)[CH]CO1 + [H] | 402 |
| chloro | ON1CCOC(Cl)C1 | ON1[CH]COC(Cl)C1 + [H] | 403 |
| carbamoyl | NC(=O)C1CN(O)CCO1 | NC(=O)C1CN(O)[CH]CO1 + [H] | 403 |
| methylthio | CSC1CN(O)CCO1 | CSC1CN(O)[CH]CO1 + [H] | 403 |
| acetyl | CC(=O)C1CN(O)CCO1 | CC(=O)C1CN(O)[CH]CO1 + [H] | 403 |
| amino | NC1CN(O)CCO1 | NC1CN(O)[CH]CO1 + [H] | 403 |
| aminomethyl | NCC1CN(O)CCO1 | NCC1CN(O)[CH]CO1 + [H] | 403 |
| carboxy | O=C(O)C1CN(O)CCO1 | O=C(O)C1CN(O)[CH]CO1 + [H] | 403 |
| ethyl | CCC1CN(O)CCO1 | CCC1CN(O)[CH]CO1 + [H] | 403 |
| isopropyl | CC(C)C1CN(O)CCO1 | CC(C)C1CN(O)[CH]CO1 + [H] | 403 |
| benzyl | ON1CCOC(Cc2ccccc2)C1 | ON1[CH]COC(Cc2ccccc2)C1 + [H] | 403 |
| phenyl | ON1CCOC(c2ccccc2)C1 | ON1[CH]COC(c2ccccc2)C1 + [H] | 403 |
| methyl | CC1CN(O)CCO1 | CC1CN(O)[CH]CO1 + [H] | 403 |
| hydroxymethyl | OCC1CN(O)CCO1 | OCC1CN(O)[CH]CO1 + [H] | 403 |
| cyclopropyl | ON1CCOC(C2CC2)C1 | ON1[CH]COC(C2CC2)C1 + [H] | 403 |
| vinyl | C=CC1CN(O)CCO1 | C=CC1CN(O)[CH]CO1 + [H] | 403 |
| formyl | O=CC1CN(O)CCO1 | O=CC1CN(O)[CH]CO1 + [H] | 403 |
| H | ON1CCOCC1 | ON1[CH]COCC1 + [H] | 403 |
| acetamido | CC(=O)NC1CN(O)CCO1 | CC(=O)NC1CN(O)[CH]CO1 + [H] | 404 |
| methoxycarbonyl | COC(=O)C1CN(O)CCO1 | COC(=O)C1CN(O)[CH]CO1 + [H] | 404 |
| ethynyl | C#CC1CN(O)CCO1 | C#CC1CN(O)[CH]CO1 + [H] | 404 |
| methylsulfonyl | CS(=O)(=O)C1CN(O)CCO1 | CS(=O)(=O)C1CN(O)[CH]CO1 + [H] | 404 |
| mercapto | ON1CCOC(S)C1 | ON1[CH]COC(S)C1 + [H] | 404 |
| hydroxy | OC1CN(O)CCO1 | OC1CN(O)[CH]CO1 + [H] | 405 |